Calculated reaction enthalpies from bond strengths (gas phase, 298.15 K, bond dissociation enthalpies in kJ/mol, machine-learned potential, ±3 kJ/mol)

O=CC(CS)c1ccc([N+](=O)[O-])cc1 + Br -> O=CC(CBr)c1ccc([N+](=O)[O-])cc1 + S; broken C-S in O=CC(CS)c1ccc([N+](=O)[O-])cc1 315.0, Br-H in Br 364.7; formed C-Br in O=CC(CBr)c1ccc([N+](=O)[O-])cc1 295.2, S-H in S 380.5; ΔH 679.7 - 675.7 = 4.0 kJ/mol